**Conformers (calculated, isolated molecules, atoms numbered as in the SMILES, hydrogens last, from a machine-learned potential, ±0.4 kJ/mol)**

C[C@@H]1[C@H](S)[C@@H]2[C@H]1[C@H](Cl)C[C@H]2O[C@@H]1COC[C@@H]1C(=O)O

| conformer | shape | relative energy (kJ/mol) |
| --- | --- | --- |
| 1 | C2-C3-S4-H25 76°; C9-C10-O11-C12 -82°; C10-O11-C12-C13 -88°; C15-C16-C17-O18 6°; C16-C17-O19-H38 -178° | 0.00 |
| 2 | C2-C3-S4-H25 -58°; C9-C10-O11-C12 -178°; C10-O11-C12-C13 -113°; C15-C16-C17-O18 7°; C16-C17-O19-H38 -179° | 0.05 |
| 3 | C2-C3-S4-H25 77°; C9-C10-O11-C12 -81°; C10-O11-C12-C13 -91°; C15-C16-C17-O18 -163°; C16-C17-O19-H38 178° | 1.59 |
| 4 | C2-C3-S4-H25 76°; C9-C10-O11-C12 -173°; C10-O11-C12-C13 -126°; C15-C16-C17-O18 -161°; C16-C17-O19-H38 179° | 2.13 |
| 5 | C2-C3-S4-H25 178°; C9-C10-O11-C12 -174°; C10-O11-C12-C13 -126°; C15-C16-C17-O18 -162°; C16-C17-O19-H38 179° | 3.80 |

C[C@@H]1[C@@H](S)C[C@@H](C=O)C1([N+](=O)[O-])[N+](=O)[O-]

| conformer | shape | relative energy (kJ/mol) |
| --- | --- | --- |
| 1 | C2-C3-S4-H21 62°; C5-C6-C7-O8 95°; C6-C9-N10-O11 -46°; C6-C9-N13-O14 -36° | 0.00 |
| 2 | C2-C3-S4-H21 -164°; C5-C6-C7-O8 99°; C6-C9-N10-O11 134°; C6-C9-N13-O14 -35° | 3.63 |
| 3 | C2-C3-S4-H21 63°; C5-C6-C7-O8 -99°; C6-C9-N10-O11 125°; C6-C9-N13-O14 146° | 5.84 |
| 4 | C2-C3-S4-H21 -77°; C5-C6-C7-O8 -100°; C6-C9-N10-O11 126°; C6-C9-N13-O14 147° | 6.83 |
| 5 | C2-C3-S4-H21 -165°; C5-C6-C7-O8 -6°; C6-C9-N10-O11 109°; C6-C9-N13-O14 -16° | 8.58 |

C[C@@H]1[C@@H](S)C[C@H](C=O)C1([N+](=O)[O-])[N+](=O)[O-]

| conformer | shape | relative energy (kJ/mol) |
| --- | --- | --- |
| 1 | C2-C3-S4-H21 64°; C5-C6-C7-O8 22°; C6-C9-N10-O11 147°; C6-C9-N13-O14 125° | 0.00 |
| 2 | C2-C3-S4-H21 -77°; C5-C6-C7-O8 22°; C6-C9-N10-O11 -37°; C6-C9-N13-O14 -53° | 0.53 |
| 3 | C2-C3-S4-H21 60°; C5-C6-C7-O8 -29°; C6-C9-N10-O11 103°; C6-C9-N13-O14 -18° | 6.66 |

C[C@@H]1[C@H](S)C[C@@H](C=O)C1([N+](=O)[O-])[N+](=O)[O-]

| conformer | shape | relative energy (kJ/mol) |
| --- | --- | --- |
| 1 | C2-C3-S4-H21 -69°; C5-C6-C7-O8 91°; C6-C9-N10-O11 -40°; C6-C9-N13-O14 137° | 0.00 |
| 2 | C2-C3-S4-H21 76°; C5-C6-C7-O8 4°; C6-C9-N10-O11 174°; C6-C9-N13-O14 113° | 1.48 |
| 3 | C2-C3-S4-H21 -72°; C5-C6-C7-O8 5°; C6-C9-N10-O11 -21°; C6-C9-N13-O14 -66° | 2.12 |
| 4 | C2-C3-S4-H21 76°; C5-C6-C7-O8 90°; C6-C9-N10-O11 -36°; C6-C9-N13-O14 139° | 3.00 |
| 5 | C2-C3-S4-H21 59°; C5-C6-C7-O8 -16°; C6-C9-N10-O11 41°; C6-C9-N13-O14 46° | 7.44 |

C[C@@H]1[C@@H](Sc2nn[nH]n2)C[C@@H](P(C)C)[C@@]2([N+](=O)[O-])S[C@@]12C(F)F

| conformer | shape | relative energy (kJ/mol) |
| --- | --- | --- |
| 1 | C2-C3-S4-C5 -157°; C3-S4-C5-N6 -2°; C10-C11-P12-C13 -73°; C11-C15-N16-O17 135°; S19-C20-C21-F22 -155° | 0.00 |
| 2 | C2-C3-S4-C5 -156°; C3-S4-C5-N6 179°; C10-C11-P12-C13 29°; C11-C15-N16-O17 135°; S19-C20-C21-F22 86° | 3.32 |
| 3 | C2-C3-S4-C5 68°; C3-S4-C5-N6 179°; C10-C11-P12-C13 -162°; C11-C15-N16-O17 -54°; S19-C20-C21-F22 86° | 5.65 |
| 4 | C2-C3-S4-C5 74°; C3-S4-C5-N6 161°; C10-C11-P12-C13 -62°; C11-C15-N16-O17 124°; S19-C20-C21-F22 85° | 5.81 |
| 5 | C2-C3-S4-C5 -73°; C3-S4-C5-N6 -1°; C10-C11-P12-C13 -61°; C11-C15-N16-O17 -55°; S19-C20-C21-F22 90° | 5.92 |

C[C@@H]1[C@@H](Sc2nn[nH]n2)C[C@H](P(C)C)[C@@]2([N+](=O)[O-])S[C@@]12C(F)F

| conformer | shape | relative energy (kJ/mol) |
| --- | --- | --- |
| 1 | C2-C3-S4-C5 65°; C3-S4-C5-N6 8°; C10-C11-P12-C13 67°; C11-C15-N16-O17 104°; S19-C20-C21-F22 73° | 0.00 |
| 2 | C2-C3-S4-C5 69°; C3-S4-C5-N6 -2°; C10-C11-P12-C13 62°; C11-C15-N16-O17 104°; S19-C20-C21-F22 73° | 5.39 |
| 3 | C2-C3-S4-C5 -156°; C3-S4-C5-N6 -178°; C10-C11-P12-C13 153°; C11-C15-N16-O17 79°; S19-C20-C21-F22 -32° | 7.41 |
| 4 | C2-C3-S4-C5 -166°; C3-S4-C5-N6 6°; C10-C11-P12-C13 169°; C11-C15-N16-O17 -78°; S19-C20-C21-F22 73° | 7.93 |
| 5 | C2-C3-S4-C5 66°; C3-S4-C5-N6 2°; C10-C11-P12-C13 168°; C11-C15-N16-O17 103°; S19-C20-C21-F22 76° | 9.63 |